Reaction enthalpies from bond strengths (calculated, gas phase, 298.15 K, bond dissociation enthalpies in kcal/mol, ±0.5 kcal/mol)

C#CC1CCCC(N(C)C)O1 + ClCl → CN(C)C1CCCC(Cl)O1 + C#CCl; broken C-C in C#CC1CCCC(N(C)C)O1 119.9, Cl-Cl in ClCl 57.8; formed C-Cl in CN(C)C1CCCC(Cl)O1 85.2, C-Cl in C#CCl 109.6; ΔH 177.7 - 194.8 = -17.1 kcal/mol

NC(=S)CC1CO1 + Br → NC(=S)CBr + C1CO1; broken C-C in NC(=S)CC1CO1 88.5, Br-H in Br 87.2; formed C-Br in NC(=S)CBr 60.8, C-H in C1CO1 103.9; ΔH 175.7 - 164.7 = 11.0 kcal/mol